Calculated positions (Å) and forces (eV/Å, ±0.009), distorted molecules. Atoms in the order of the SMILES, hydrogens last

OCC[C@@H](Br)CCc1ccc(F)cc1

Energy above the relaxed shape: 0.145 eV

Positions:
O1 3.296 0.795 0.106
C2 3.048 1.108 1.469
C3 1.582 1.401 1.733
C4 0.644 0.275 1.341
Br5 0.994 -1.290 2.483
C6 -0.816 0.665 1.455
C7 -1.804 -0.384 0.940
C8 -1.583 -0.714 -0.512
C9 -0.902 -1.870 -0.893
C10 -0.655 -2.151 -2.233
C11 -1.099 -1.255 -3.187
F12 -0.867 -1.518 -4.485
C13 -1.778 -0.098 -2.853
C14 -2.015 0.162 -1.509
H15 3.192 1.595 -0.412
H16 3.366 0.235 2.035
H17 3.608 1.889 1.765
H18 1.287 2.280 1.149
H19 1.441 1.653 2.787
H20 0.882 -0.081 0.341
H21 -0.942 1.582 0.871
H22 -1.042 0.910 2.495
H23 -2.816 0.002 1.078
H24 -1.719 -1.288 1.542
H25 -0.556 -2.556 -0.132
H26 -0.130 -3.043 -2.538
H27 -2.113 0.572 -3.631
H28 -2.551 1.061 -1.232

Forces:
O1 0.001 -0.041 -0.101
C2 -1.914 -2.673 -0.906
C3 -0.040 -0.079 0.000
C4 0.011 0.015 -0.001
Br5 -0.007 0.009 -0.005
C6 -0.009 -0.017 0.017
C7 -0.034 0.014 0.017
C8 0.008 -0.005 -0.016
C9 -0.011 0.027 -0.030
C10 -0.005 -0.007 0.024
C11 0.004 -0.002 -0.022
F12 0.003 -0.003 0.004
C13 -0.011 0.006 0.021
C14 0.004 0.000 -0.003
H15 0.004 0.004 -0.003
H16 -0.057 -0.058 -0.020
H17 2.016 2.820 1.026
H18 0.003 0.004 0.001
H19 -0.004 -0.002 -0.002
H20 0.004 0.003 0.009
H21 0.000 0.017 -0.009
H22 -0.003 0.003 -0.005
H23 0.025 -0.013 -0.003
H24 0.002 -0.003 -0.004
H25 0.009 -0.013 0.014
H26 0.007 -0.002 -0.001
H27 -0.001 -0.006 0.000
H28 -0.004 0.005 -0.001

CC/N=C(/CCl)OC

Energy above the relaxed shape: 6.194 eV

Positions:
C1 2.025 -0.966 -2.099
C2 1.193 -0.133 -1.043
N3 0.342 -0.965 -0.467
C4 -0.321 -0.205 0.370
C5 -1.103 -1.025 1.562
Cl6 -0.336 -0.463 3.052
O7 -0.406 1.170 0.397
C8 -1.833 1.804 0.919
H9 2.949 -1.292 -1.264
H10 2.731 -0.321 -2.654
H11 1.635 -1.769 -2.437
H12 0.303 0.483 -1.904
H13 1.824 0.904 -0.877
H14 -0.855 -2.017 1.521
H15 -2.171 -0.960 1.494
H16 -1.513 1.643 1.962
H17 -1.558 2.773 0.969
H18 -2.850 1.219 0.456

Forces:
C1 6.910 6.278 7.121
C2 1.953 4.673 -11.083
N3 -2.201 1.271 6.180
C4 -3.083 -2.504 2.421
C5 1.135 3.074 -2.148
Cl6 -0.444 0.224 0.488
O7 -1.561 -0.733 -0.607
C8 1.221 -6.070 0.498
H9 -2.234 -0.126 -2.159
H10 -1.132 -0.434 -0.691
H11 -2.733 -5.039 -2.690
H12 2.253 -0.873 1.633
H13 -1.691 -2.844 1.322
H14 0.764 -2.284 -0.610
H15 -0.499 0.613 0.590
H16 -1.751 -1.018 0.191
H17 -0.168 3.533 -1.795
H18 3.264 2.259 1.339

CN(C)c1ccc(N)s1

Energy above the relaxed shape: 0.247 eV

Positions:
C1 2.027 -0.522 1.522
N2 1.041 -1.058 0.559
C3 0.330 -2.191 1.127
C4 0.244 -0.124 -0.104
C5 0.330 1.239 -0.104
C6 -0.631 1.859 -0.968
C7 -1.429 0.966 -1.606
N8 -2.436 1.175 -2.564
S9 -1.002 -0.667 -1.197
H10 2.624 0.238 0.960
H11 1.474 0.077 2.305
H12 2.594 -1.247 1.914
H13 -0.348 -1.895 1.938
H14 1.057 -2.900 1.515
H15 -0.252 -2.691 0.356
H16 1.032 1.793 0.499
H17 -0.734 2.928 -1.082
H18 -3.328 0.799 -2.276
H19 -2.544 2.159 -2.762

Forces:
C1 -3.207 4.587 -2.334
N2 0.581 -0.451 0.529
C3 -0.082 -0.043 -0.107
C4 0.283 0.077 0.264
C5 0.004 0.005 0.018
C6 0.018 0.001 0.013
C7 0.010 0.007 0.011
N8 0.002 -0.003 -0.012
S9 0.010 -0.031 0.019
H10 -0.119 -0.771 0.553
H11 0.605 -0.677 -0.286
H12 1.953 -2.651 1.318
H13 -0.010 0.008 0.016
H14 -0.011 -0.023 -0.004
H15 -0.026 -0.034 0.011
H16 0.002 -0.011 -0.005
H17 -0.005 0.006 -0.004
H18 -0.011 -0.005 0.001
H19 0.003 0.005 0.001

NC[C@@H](CBr)[N+](=O)[O-]

Energy above the relaxed shape: 4.564 eV

Positions:
N1 -0.103 0.611 1.527
C2 0.928 0.091 0.673
C3 0.242 -0.072 -0.651
C4 -0.999 -1.034 -0.719
Br5 -0.297 -2.994 -0.633
N6 -0.192 1.361 -0.963
O7 -1.389 1.341 -1.390
O8 0.498 2.202 -0.892
H9 -0.093 1.423 1.747
H10 0.273 0.214 2.678
H11 1.773 0.399 0.482
H12 1.194 -0.998 0.925
H13 0.949 -0.366 -1.546
H14 -1.480 -0.892 -1.612
H15 -1.649 -0.919 0.011

Forces:
N1 1.838 -14.465 3.345
C2 -7.566 -6.876 0.454
C3 0.538 -1.149 -2.086
C4 5.242 -0.711 -1.419
Br5 -0.602 1.756 -0.074
N6 -9.591 -10.811 -2.566
O7 1.041 1.351 0.448
O8 7.447 9.505 1.023
H9 0.494 13.385 2.399
H10 -1.805 1.199 -4.231
H11 8.341 4.761 -0.911
H12 -0.764 1.334 0.245
H13 -1.118 0.656 1.833
H14 -0.832 -0.271 -2.228
H15 -2.662 0.337 3.771